# Enthalpies of isomers (calculated, isolated molecules, 298.15 K, from a machine-learned potential, ±0.2 kcal/mol)

## C16H26O

isomer: enthalpy above the lowest of these (kcal/mol)
C#CC1(CCC[C@H]2CC[C@@H](OCC)C2)CCC1: 0.0
C#CC1(CCC[C@H]2CC[C@H](OCC)C2)CCC1: 1.4

## C8H8BrNO2S

C#C[C@H]1C[C@@](Br)(C=C)N(C(=O)O)S1: 0.0
C#C[C@H]1C[C@](Br)(C=C)N(C(=O)O)S1: 2.0

## C9H14

CC[C@@H]1C=C[C@H](C)C=C1: 0.0
CC[C@@H]1C=C[C@@H](C)C=C1: 0.1

## C6H6F4O

C=C(CO/C=C\F)C(F)(F)F: 0.0
C=C(CO/C=C/F)C(F)(F)F: 0.5

## C11H18N8O2Si

C[Si](C)(C)O/N=C/[C@](O)(Cn1ncnn1)/N=C/c1cn[nH]c1: 0.0
C[Si](C)(C)O/N=C\[C@](O)(Cn1ncnn1)/N=C/c1cn[nH]c1: 1.8
C[Si](C)(C)O/N=C/[C@](O)(Cn1ncnn1)/N=C\c1cn[nH]c1: 6.4
C[Si](C)(C)O/N=C\[C@](O)(Cn1ncnn1)/N=C\c1cn[nH]c1: 6.8

## C8H13NS

C1N[C@H]2[C@H]3CC[C@H]3[C@H]2CS1: 0.0
C1N[C@H]2[C@H]3CC[C@H]3[C@@H]2CS1: 4.9